Conformers, computed (gas phase, atoms numbered as in the SMILES, hydrogens last, ±0.004 eV)

**C/C=C/c1cccc(NC(C)=O)c1**

| conformer | shape | energy above the lowest (eV) |
| --- | --- | --- |
| 1 | C2-C3-C4-C5 -173°; C7-C8-N9-C10 173°; C8-N9-C10-C11 -175° | 0.000 |
| 2 | C2-C3-C4-C5 10°; C7-C8-N9-C10 -177°; C8-N9-C10-C11 176° | 0.015 |
| 3 | C2-C3-C4-C5 10°; C7-C8-N9-C10 -3°; C8-N9-C10-C11 -176° | 0.017 |
| 4 | C2-C3-C4-C5 -166°; C7-C8-N9-C10 6°; C8-N9-C10-C11 176° | 0.020 |
| 5 | C2-C3-C4-C5 -168°; C7-C8-N9-C10 134°; C8-N9-C10-C11 2° | 0.104 |

**C/C=C\c1cccc(NC(C)=O)c1**

| conformer | shape | energy above the lowest (eV) |
| --- | --- | --- |
| 1 | C2-C3-C4-C5 147°; C7-C8-N9-C10 -169°; C8-N9-C10-C11 175° | 0.000 |
| 2 | C2-C3-C4-C5 141°; C7-C8-N9-C10 -4°; C8-N9-C10-C11 179° | 0.018 |
| 3 | C2-C3-C4-C5 39°; C7-C8-N9-C10 175°; C8-N9-C10-C11 -176° | 0.021 |
| 4 | C2-C3-C4-C5 146°; C7-C8-N9-C10 -131°; C8-N9-C10-C11 -1° | 0.095 |
| 5 | C2-C3-C4-C5 41°; C7-C8-N9-C10 132°; C8-N9-C10-C11 3° | 0.120 |

**CC/C=C/c1cccc(-c2ccccc2)c1**

| conformer | shape | energy above the lowest (eV) |
| --- | --- | --- |
| 1 | C1-C2-C3-C4 119°; C3-C4-C5-C6 170°; C8-C9-C10-C11 140° | 0.000 |
| 2 | C1-C2-C3-C4 120°; C3-C4-C5-C6 -163°; C8-C9-C10-C11 -38° | 0.002 |
| 3 | C1-C2-C3-C4 117°; C3-C4-C5-C6 161°; C8-C9-C10-C11 -142° | 0.002 |
| 4 | C1-C2-C3-C4 -117°; C3-C4-C5-C6 17°; C8-C9-C10-C11 142° | 0.003 |
| 5 | C1-C2-C3-C4 -1°; C3-C4-C5-C6 -19°; C8-C9-C10-C11 141° | 0.010 |

**CC/C=C\c1cccc(C(=O)O)c1**

| conformer | shape | energy above the lowest (eV) |
| --- | --- | --- |
| 1 | C1-C2-C3-C4 109°; C3-C4-C5-C6 142°; C8-C9-C10-O11 180°; C9-C10-O12-H24 180° | 0.000 |
| 2 | C1-C2-C3-C4 110°; C3-C4-C5-C6 140°; C8-C9-C10-O11 0°; C9-C10-O12-H24 -180° | 0.004 |
| 3 | C1-C2-C3-C4 -111°; C3-C4-C5-C6 42°; C8-C9-C10-O11 -1°; C9-C10-O12-H24 -180° | 0.014 |
| 4 | C1-C2-C3-C4 111°; C3-C4-C5-C6 -42°; C8-C9-C10-O11 -178°; C9-C10-O12-H24 -180° | 0.014 |
| 5 | C1-C2-C3-C4 136°; C3-C4-C5-C6 39°; C8-C9-C10-O11 -1°; C9-C10-O12-H24 -180° | 0.014 |

**CC/C=C\c1cccc(C(C)=O)c1**

| conformer | shape | energy above the lowest (eV) |
| --- | --- | --- |
| 1 | C1-C2-C3-C4 108°; C3-C4-C5-C6 143°; C8-C9-C10-C11 -1° | 0.000 |
| 2 | C1-C2-C3-C4 110°; C3-C4-C5-C6 140°; C8-C9-C10-C11 178° | 0.002 |
| 3 | C1-C2-C3-C4 -110°; C3-C4-C5-C6 42°; C8-C9-C10-C11 179° | 0.014 |
| 4 | C1-C2-C3-C4 -135°; C3-C4-C5-C6 -41°; C8-C9-C10-C11 -178° | 0.016 |
| 5 | C1-C2-C3-C4 111°; C3-C4-C5-C6 -42°; C8-C9-C10-C11 2° | 0.016 |

**CC/C=C/c1cccc(C(F)(F)F)c1**

| conformer | shape | energy above the lowest (eV) |
| --- | --- | --- |
| 1 | C1-C2-C3-C4 119°; C3-C4-C5-C6 167°; C8-C9-C10-F11 84° | 0.000 |
| 2 | C1-C2-C3-C4 119°; C3-C4-C5-C6 166°; C8-C9-C10-F11 143° | 0.002 |
| 3 | C1-C2-C3-C4 120°; C3-C4-C5-C6 -15°; C8-C9-C10-F11 86° | 0.003 |
| 4 | C1-C2-C3-C4 119°; C3-C4-C5-C6 12°; C8-C9-C10-F11 32° | 0.003 |